# Conformers, calculated (isolated molecules, atoms numbered as in the SMILES, hydrogens last, from a machine-learned potential, ±0.1 kcal/mol)

## NC(=O)CN(c1cnc[nH]1)[C@@H]1SC[C@@H]([N+](=O)[O-])C[C@@H]1OC(F)(F)F

conformer: shape | energy above the lowest (kcal/mol)
- 1: H25-N1-C2-O3 173°; N1-C2-C4-N5 157°; C2-C4-N5-C6 84°; C4-N5-C6-C7 110°; C4-N5-C11-S12 -55°; N5 on C11 axial; N15 on C14 axial; O20 on C19 equatorial; hydrogen bond N10-H···O3 2.04 Å | 0.00
- 2: H25-N1-C2-O3 172°; N1-C2-C4-N5 162°; C2-C4-N5-C6 76°; C4-N5-C6-C7 117°; C4-N5-C11-S12 44°; N5 on C11 equatorial; N15 on C14 equatorial; O20 on C19 axial; hydrogen bond N10-H···O3 1.96 Å | 2.42
- 3: H25-N1-C2-O3 -172°; N1-C2-C4-N5 -61°; C2-C4-N5-C6 -67°; C4-N5-C6-C7 -176°; C4-N5-C11-S12 38°; N5 on C11 equatorial; N15 on C14 equatorial; O20 on C19 axial; hydrogen bond N10-H···O3 2.12 Å | 4.29
- 4: H25-N1-C2-O3 -177°; N1-C2-C4-N5 168°; C2-C4-N5-C6 86°; C4-N5-C6-C7 103°; C4-N5-C11-S12 -75°; N5 on C11 equatorial; N15 on C14 equatorial; O20 on C19 axial; hydrogen bond N10-H···O3 2.06 Å | 4.95
- 5: H25-N1-C2-O3 -4°; N1-C2-C4-N5 27°; C2-C4-N5-C6 -154°; C4-N5-C6-C7 -9°; C4-N5-C11-S12 -145°; N5 on C11 equatorial; N15 on C14 equatorial; O20 on C19 axial | 5.21

## NC(=O)CN(c1cnc[nH]1)[C@@H]1SC[C@@H]([N+](=O)[O-])C[C@H]1OC(F)(F)F

- 1: H25-N1-C2-O3 179°; N1-C2-C4-N5 154°; C2-C4-N5-C6 89°; C4-N5-C6-C7 114°; C4-N5-C11-S12 -77°; N5 on C11 equatorial; N15 on C14 equatorial; O20 on C19 equatorial; hydrogen bond N10-H···O3 2.00 Å | 0.00
- 2: H25-N1-C2-O3 -174°; N1-C2-C4-N5 -164°; C2-C4-N5-C6 -83°; C4-N5-C6-C7 -111°; C4-N5-C11-S12 57°; N5 on C11 equatorial; N15 on C14 equatorial; O20 on C19 equatorial; hydrogen bond N10-H···O3 1.98 Å | 0.02
- 3: H25-N1-C2-O3 178°; N1-C2-C4-N5 126°; C2-C4-N5-C6 86°; C4-N5-C6-C7 134°; C4-N5-C11-S12 -117°; N5 on C11 equatorial; N15 on C14 equatorial; O20 on C19 equatorial; hydrogen bond N10-H···O3 1.91 Å | 0.33
- 4: H25-N1-C2-O3 -3°; N1-C2-C4-N5 -149°; C2-C4-N5-C6 -97°; C4-N5-C6-C7 -108°; C4-N5-C11-S12 -52°; N5 on C11 axial; N15 on C14 axial; O20 on C19 axial; hydrogen bond N10-H···O3 2.09 Å | 0.59
- 5: H25-N1-C2-O3 175°; N1-C2-C4-N5 159°; C2-C4-N5-C6 82°; C4-N5-C6-C7 110°; C4-N5-C11-S12 -59°; hydrogen bond N10-H···O3 2.03 Å | 2.70

## NC(=O)CN[C@@]12CCCC[C@@H]1CC[C@@H]2Cl

- 1: H16-N1-C2-O3 -2°; N1-C2-C4-N5 -20°; C2-C4-N5-C6 159°; C4-N5-C6-C7 49°; N5 on C6 equatorial; C14 on C6 axial; C12 on C11 equatorial | 0.00
- 2: H16-N1-C2-O3 -177°; N1-C2-C4-N5 -16°; C2-C4-N5-C6 152°; C4-N5-C6-C7 173° | 0.10
- 3: H16-N1-C2-O3 -179°; N1-C2-C4-N5 -15°; C2-C4-N5-C6 159°; C4-N5-C6-C7 48° | 0.93
- 4: H16-N1-C2-O3 -2°; N1-C2-C4-N5 19°; C2-C4-N5-C6 -162°; C4-N5-C6-C7 67° | 1.00
- 5: H16-N1-C2-O3 173°; N1-C2-C4-N5 18°; C2-C4-N5-C6 104°; C4-N5-C6-C7 -60° | 1.84

## NC(=O)CN[C@@]12CCCC[C@H]1CC[C@@H]2Cl

- 1: H16-N1-C2-O3 2°; N1-C2-C4-N5 -15°; C2-C4-N5-C6 158°; C4-N5-C6-C7 48°; N5 on C6 axial; C14 on C6 equatorial; C12 on C11 equatorial | 0.00
- 2: H16-N1-C2-O3 -4°; N1-C2-C4-N5 13°; C2-C4-N5-C6 -154°; C4-N5-C6-C7 73°; N5 on C6 axial; C14 on C6 equatorial; C12 on C11 equatorial | 0.79
- 3: H16-N1-C2-O3 176°; N1-C2-C4-N5 158°; C2-C4-N5-C6 146°; C4-N5-C6-C7 58°; N5 on C6 axial; C14 on C6 equatorial; C12 on C11 equatorial; hydrogen bond N5-H···O3 2.13 Å | 0.95
- 4: H16-N1-C2-O3 -173°; N1-C2-C4-N5 -159°; C2-C4-N5-C6 -145°; C4-N5-C6-C7 59°; N5 on C6 axial; C14 on C6 equatorial; C12 on C11 equatorial; hydrogen bond N5-H···O3 2.13 Å | 1.34